# Calculated conformers of Nc1ccc(/C(C[C@@H]2CO2)=N/O)cc1 (gas phase, atoms numbered as in the SMILES, hydrogens last, from a machine-learned potential, ±0.4 kJ/mol)

| conformer | shape | relative energy (kJ/mol) |
| --- | --- | --- |
| 1 | H15-N1-C2-C3 -27°; C4-C5-C6-C7 -154°; C5-C6-C7-C8 -100°; C6-C7-C8-C9 154°; C6-N11-O12-H24 179° | 0.00 |
| 2 | H15-N1-C2-C3 -157°; C4-C5-C6-C7 152°; C5-C6-C7-C8 101°; C6-C7-C8-C9 15°; C6-N11-O12-H24 -178° | 1.33 |
| 3 | H15-N1-C2-C3 26°; C4-C5-C6-C7 31°; C5-C6-C7-C8 94°; C6-C7-C8-C9 -90°; C6-N11-O12-H24 -177° | 4.04 |
| 4 | H15-N1-C2-C3 26°; C4-C5-C6-C7 175°; C5-C6-C7-C8 101°; C6-C7-C8-C9 -96°; C6-N11-O12-H24 -178° | 4.71 |
| 5 | H15-N1-C2-C3 158°; C4-C5-C6-C7 28°; C5-C6-C7-C8 62°; C6-C7-C8-C9 144°; C6-N11-O12-H24 179° | 10.11 |